**Bond dissociation enthalpies, computed (isolated molecules, 298.15 K, from a machine-learned potential, ±0.02 eV)**

CCOc1cccc2cc(P(C)C)ccc12:

{"bond": "C-C", "radicals_formed": "methyl radical, [CH3] + [CH2]Oc1cccc2cc(P(C)C)ccc12", "bond_dissociation_enthalpy_ev": 3.867}
{"bond": "C-O", "radicals_formed": "ethyl radical, [CH2]C + CP(C)c1ccc2c([O])cccc2c1", "bond_dissociation_enthalpy_ev": 2.684}
{"bond": "C-O", "radicals_formed": "CC[O] + CP(C)c1ccc2[c]cccc2c1", "bond_dissociation_enthalpy_ev": 4.466}
{"bond": "C-P", "radicals_formed": "CCOc1cccc2c[c]ccc12 + C[P]C", "bond_dissociation_enthalpy_ev": 3.715}
{"bond": "C-P", "radicals_formed": "CCOc1cccc2cc([P]C)ccc12 + methyl radical, [CH3]", "bond_dissociation_enthalpy_ev": 3.034}
{"bond": "C-H", "radicals_formed": "[CH2]COc1cccc2cc(P(C)C)ccc12 + hydrogen atom, [H]", "bond_dissociation_enthalpy_ev": 4.460}
{"bond": "C-H", "radicals_formed": "C[CH]Oc1cccc2cc(P(C)C)ccc12 + hydrogen atom, [H]", "bond_dissociation_enthalpy_ev": 4.181}
{"bond": "C-H", "radicals_formed": "CCOc1[c]ccc2cc(P(C)C)ccc12 + hydrogen atom, [H]", "bond_dissociation_enthalpy_ev": 4.890}
{"bond": "C-H", "radicals_formed": "CCOc1c[c]cc2cc(P(C)C)ccc12 + hydrogen atom, [H]", "bond_dissociation_enthalpy_ev": 4.876}
{"bond": "C-H", "radicals_formed": "CCOc1cc[c]c2cc(P(C)C)ccc12 + hydrogen atom, [H]", "bond_dissociation_enthalpy_ev": 4.946}
{"bond": "C-H", "radicals_formed": "CCOc1cccc2[c]c(P(C)C)ccc12 + hydrogen atom, [H]", "bond_dissociation_enthalpy_ev": 4.854}
{"bond": "C-H", "radicals_formed": "[CH2]P(C)c1ccc2c(OCC)cccc2c1 + hydrogen atom, [H]", "bond_dissociation_enthalpy_ev": 4.208}
{"bond": "C-H", "radicals_formed": "CCOc1cccc2cc(P(C)C)[c]cc12 + hydrogen atom, [H]", "bond_dissociation_enthalpy_ev": 4.834}
{"bond": "C-H", "radicals_formed": "CCOc1cccc2cc(P(C)C)c[c]c12 + hydrogen atom, [H]", "bond_dissociation_enthalpy_ev": 4.906}

C1=CC1c1cccs1:

{"bond": "C-C", "radicals_formed": "[CH]1C=C1 + [c]1cccs1", "bond_dissociation_enthalpy_ev": 4.776}
{"bond": "C-H", "radicals_formed": "[C]1=CC1c1cccs1 + hydrogen atom, [H]", "bond_dissociation_enthalpy_ev": 4.574}
{"bond": "C-H", "radicals_formed": "C1=C[C]1c1cccs1 + hydrogen atom, [H]", "bond_dissociation_enthalpy_ev": 3.958}
{"bond": "C-H", "radicals_formed": "[c]1ccsc1C1C=C1 + hydrogen atom, [H]", "bond_dissociation_enthalpy_ev": 5.017}
{"bond": "C-H", "radicals_formed": "[c]1csc(C2C=C2)c1 + hydrogen atom, [H]", "bond_dissociation_enthalpy_ev": 4.987}
{"bond": "C-H", "radicals_formed": "[c]1ccc(C2C=C2)s1 + hydrogen atom, [H]", "bond_dissociation_enthalpy_ev": 5.100}

O=Cc1ccccc1S:

{"bond": "C-C", "radicals_formed": "formyl radical, [CH]=O + Sc1[c]cccc1", "bond_dissociation_enthalpy_ev": 4.333}
{"bond": "C-S", "radicals_formed": "O=Cc1[c]cccc1 + sulfanyl radical, [SH]", "bond_dissociation_enthalpy_ev": 3.863}
{"bond": "C-H", "radicals_formed": "O=[C]c1ccccc1S + hydrogen atom, [H]", "bond_dissociation_enthalpy_ev": 3.948}
{"bond": "C-H", "radicals_formed": "O=Cc1[c]cccc1S + hydrogen atom, [H]", "bond_dissociation_enthalpy_ev": 4.901}
{"bond": "C-H", "radicals_formed": "O=Cc1c[c]ccc1S + hydrogen atom, [H]", "bond_dissociation_enthalpy_ev": 4.937}
{"bond": "C-H", "radicals_formed": "O=Cc1cc[c]cc1S + hydrogen atom, [H]", "bond_dissociation_enthalpy_ev": 4.892}
{"bond": "C-H", "radicals_formed": "O=Cc1ccc[c]c1S + hydrogen atom, [H]", "bond_dissociation_enthalpy_ev": 4.927}
{"bond": "S-H", "radicals_formed": "O=Cc1ccccc1[S] + hydrogen atom, [H]", "bond_dissociation_enthalpy_ev": 3.624}

C=C(C)COCB(O)O:

{"bond": "C-C", "radicals_formed": "C=[C]COCB(O)O + methyl radical, [CH3]", "bond_dissociation_enthalpy_ev": 4.393}
{"bond": "C-C", "radicals_formed": "C=[C]C + [CH2]OCB(O)O", "bond_dissociation_enthalpy_ev": 4.146}
{"bond": "C-O", "radicals_formed": "[CH2]C(=C)C + [O]CB(O)O", "bond_dissociation_enthalpy_ev": 3.063}
{"bond": "C-O", "radicals_formed": "C=C(C)C[O] + [CH2]B(O)O", "bond_dissociation_enthalpy_ev": 3.541}
{"bond": "C-B", "radicals_formed": "[CH2]OCC(=C)C + O[B]O", "bond_dissociation_enthalpy_ev": 4.358}
{"bond": "B-O", "radicals_formed": "C=C(C)COC[B]O + hydroxyl radical, [OH]", "bond_dissociation_enthalpy_ev": 6.627}
{"bond": "C-H", "radicals_formed": "[CH]=C(C)COCB(O)O + hydrogen atom, [H]", "bond_dissociation_enthalpy_ev": 4.855}
{"bond": "C-H", "radicals_formed": "[CH2]C(=C)COCB(O)O + hydrogen atom, [H]", "bond_dissociation_enthalpy_ev": 3.867}
{"bond": "C-H", "radicals_formed": "C=C(C)[CH]OCB(O)O + hydrogen atom, [H]", "bond_dissociation_enthalpy_ev": 3.595}
{"bond": "C-H", "radicals_formed": "C=C(C)CO[CH]B(O)O + hydrogen atom, [H]", "bond_dissociation_enthalpy_ev": 3.815}
{"bond": "O-H", "radicals_formed": "C=C(C)COCB([O])O + hydrogen atom, [H]", "bond_dissociation_enthalpy_ev": 5.151}

O=Cc1ccc(C(F)(F)F)s1:

{"bond": "C-C", "radicals_formed": "formyl radical, [CH]=O + FC(F)(F)c1cc[c]s1", "bond_dissociation_enthalpy_ev": 4.482}
{"bond": "C-C", "radicals_formed": "O=Cc1cc[c]s1 + F[C](F)F", "bond_dissociation_enthalpy_ev": 4.836}
{"bond": "C-F", "radicals_formed": "O=Cc1ccc([C](F)F)s1 + fluorine atom, [F]", "bond_dissociation_enthalpy_ev": 4.942}
{"bond": "C-H", "radicals_formed": "O=[C]c1ccc(C(F)(F)F)s1 + hydrogen atom, [H]", "bond_dissociation_enthalpy_ev": 3.932}
{"bond": "C-H", "radicals_formed": "O=Cc1[c]cc(C(F)(F)F)s1 + hydrogen atom, [H]", "bond_dissociation_enthalpy_ev": 5.060}
{"bond": "C-H", "radicals_formed": "O=Cc1c[c]c(C(F)(F)F)s1 + hydrogen atom, [H]", "bond_dissociation_enthalpy_ev": 5.085}

CC1(N)COSC1:

{"bond": "C-C", "radicals_formed": "methyl radical, [CH3] + N[C]1COSC1", "bond_dissociation_enthalpy_ev": 3.664}
{"bond": "C-N", "radicals_formed": "C[C]1COSC1 + amino radical, [NH2]", "bond_dissociation_enthalpy_ev": 3.737}
{"bond": "C-H", "radicals_formed": "[CH2]C1(N)COSC1 + hydrogen atom, [H]", "bond_dissociation_enthalpy_ev": 4.419}
{"bond": "N-H", "radicals_formed": "CC1([NH])COSC1 + hydrogen atom, [H]", "bond_dissociation_enthalpy_ev": 4.378}
{"bond": "C-H", "radicals_formed": "CC1(N)[CH]OSC1 + hydrogen atom, [H]", "bond_dissociation_enthalpy_ev": 4.119}
{"bond": "C-H", "radicals_formed": "CC1(N)[CH]SOC1 + hydrogen atom, [H]", "bond_dissociation_enthalpy_ev": 3.921}

C#Cc1ncc(C)cn1:

{"bond": "C-C", "radicals_formed": "[C]#C + Cc1cn[c]nc1", "bond_dissociation_enthalpy_ev": 5.781}
{"bond": "C-C", "radicals_formed": "C#Cc1nc[c]cn1 + methyl radical, [CH3]", "bond_dissociation_enthalpy_ev": 4.592}
{"bond": "C-H", "radicals_formed": "[C]#Cc1ncc(C)cn1 + hydrogen atom, [H]", "bond_dissociation_enthalpy_ev": 5.802}
{"bond": "C-H", "radicals_formed": "C#Cc1n[c]c(C)cn1 + hydrogen atom, [H]", "bond_dissociation_enthalpy_ev": 4.603}
{"bond": "C-H", "radicals_formed": "C#Cc1ncc([CH2])cn1 + hydrogen atom, [H]", "bond_dissociation_enthalpy_ev": 3.878}

CC(C)(Cl)CC1CC1:

{"bond": "C-C", "radicals_formed": "methyl radical, [CH3] + C[C](Cl)CC1CC1", "bond_dissociation_enthalpy_ev": 3.802}
{"bond": "C-Cl", "radicals_formed": "C[C](C)CC1CC1 + chlorine atom, [Cl]", "bond_dissociation_enthalpy_ev": 3.717}
{"bond": "C-C", "radicals_formed": "C[C](C)Cl + [CH2]C1CC1", "bond_dissociation_enthalpy_ev": 3.657}
{"bond": "C-C", "radicals_formed": "[CH2]C(C)(C)Cl + [CH]1CC1", "bond_dissociation_enthalpy_ev": 4.257}
{"bond": "C-H", "radicals_formed": "[CH2]C(C)(Cl)CC1CC1 + hydrogen atom, [H]", "bond_dissociation_enthalpy_ev": 4.405}
{"bond": "C-H", "radicals_formed": "CC(C)(Cl)[CH]C1CC1 + hydrogen atom, [H]", "bond_dissociation_enthalpy_ev": 4.183}
{"bond": "C-H", "radicals_formed": "CC(C)(Cl)C[C]1CC1 + hydrogen atom, [H]", "bond_dissociation_enthalpy_ev": 4.603}
{"bond": "C-H", "radicals_formed": "CC(C)(Cl)CC1[CH]C1 + hydrogen atom, [H]", "bond_dissociation_enthalpy_ev": 4.719}